## Conformers, calculated (isolated molecules, atoms numbered as in the SMILES, hydrogens last, from a machine-learned potential, ±0.004 eV)

### Fc1ccc(BCc2ccco2)cc1

conformer: shape, ΔE (eV)
1: C4-C5-B6-C7 -2°; C5-B6-C7-C8 -11°; B6-C7-C8-C9 110°, 0.000
2: C4-C5-B6-C7 -177°; C5-B6-C7-C8 86°; B6-C7-C8-C9 75°, 0.024
3: C4-C5-B6-C7 180°; C5-B6-C7-C8 -88°; B6-C7-C8-C9 -83°, 0.025
4: C4-C5-B6-C7 -178°; C5-B6-C7-C8 -98°; B6-C7-C8-C9 -104°, 0.033
5: C4-C5-B6-C7 178°; C5-B6-C7-C8 179°; B6-C7-C8-C9 118°, 0.044

### Fc1ccc(CBCl)cc1

1: C4-C5-C6-B7 91°; C5-C6-B7-Cl8 97°, 0.000
2: C4-C5-C6-B7 89°; C5-C6-B7-Cl8 -1°, 0.009
3: C4-C5-C6-B7 89°; C5-C6-B7-Cl8 -180°, 0.033

### Fc1ccc(CBc2ccc(Cl)cc2)cc1

1: C4-C5-C6-B7 90°; C5-C6-B7-C8 98°; C6-B7-C8-C9 11°, 0.000
2: C4-C5-C6-B7 -88°; C5-C6-B7-C8 98°; C6-B7-C8-C9 8°, 0.000

### N#CBC[C@@H]1CO1

1: C2-B3-C4-C5 1°; B3-C4-C5-C6 -91°, 0.000
2: C2-B3-C4-C5 -171°; B3-C4-C5-C6 140°, 0.012
3: C2-B3-C4-C5 24°; B3-C4-C5-C6 147°, 0.013
4: C2-B3-C4-C5 165°; B3-C4-C5-C6 -102°, 0.014

### N#CBCCC#N

1: C2-B3-C4-C5 0°; B3-C4-C5-C6 180°, 0.000
2: C2-B3-C4-C5 -19°; B3-C4-C5-C6 -68°, 0.018
3: C2-B3-C4-C5 178°; B3-C4-C5-C6 -61°, 0.022
4: C2-B3-C4-C5 179°; B3-C4-C5-C6 -180°, 0.034

### N#CBCCCl

1: C2-B3-C4-C5 1°; B3-C4-C5-Cl6 -180°, 0.000
2: C2-B3-C4-C5 -27°; B3-C4-C5-Cl6 -66°, 0.000
3: C2-B3-C4-C5 -165°; B3-C4-C5-Cl6 63°, 0.002
4: C2-B3-C4-C5 179°; B3-C4-C5-Cl6 180°, 0.023